**Enthalpies of isomers, computed (isolated molecules, 298.15 K)**

C10H10O (±0.9 kJ/mol)

isomer: relative enthalpy (kJ/mol)
CC#C/C=C/C=C/C=C/C=O: 0.0
CC#C/C=C/C=C\C=C\C=O: 6.8
CC#C/C=C/C=C/C=C\C=O: 11.3
CC#C/C=C/C=C\C=C/C=O: 19.2

C13H18O2S (±3 kJ/mol)

Cc1ccc(CS)cc1C(=O)OCC(C)C: 0.0
CSC[C@@H](C)OC(=O)CCc1ccccc1: 6.4
CSCOC(=O)c1cccc(C(C)(C)C)c1: 12.4
CS(=O)(=O)[C@@H]1CCCC[C@H]1c1ccccc1: 34.1
CS(=O)(=O)[C@H]1CC[C@H](c2ccccc2)CC1: 36.0
CS(=O)(=O)[C@@H]1CC[C@H](Cc2ccccc2)C1: 51.2
COc1ccc(CSC(=O)CC(C)C)cc1: 58.8
COc1ccc(COC(=S)CC(C)C)cc1: 117.0

C7H7FN2O (±2 kJ/mol)

CC(=O)Nc1ncccc1F: 0.0
Nc1cccc(F)c1/C=N/O: 158.0
CCOc1cc(C#N)[nH]c1F: 160.3
Nc1ccc(/C=N/O)c(F)c1: 168.3
O/N=C\Cc1ncccc1F: 206.8
C#C[C@@H](N)Nc1cocc1F: 344.3